Bond dissociation enthalpies (calculated, isolated molecules, 298.15 K, some bonds left out, ±0.5 kcal/mol):

CC1COC(C#N)C1

| bond | radicals formed | bond dissociation enthalpy (kcal/mol) |
| --- | --- | --- |
| C-C | [CH3] + N#CC1C[CH]CO1 | 88.2 |
| C-C | CC1C[CH]OC1 + [C]#N | 112.7 |
| C-H | [CH2]C1COC(C#N)C1 + [H] | 101.6 |
| C-H | C[C]1COC(C#N)C1 + [H] | 96.5 |
| C-H | CC1[CH]OC(C#N)C1 + [H] | 95.0 |
| C-H | CC1CO[C](C#N)C1 + [H] | 84.7 |
| C-H | CC1[CH]C(C#N)OC1 + [H] | 100.6 |

CC1COC(C(=O)O)C1

| bond | radicals formed | bond dissociation enthalpy (kcal/mol) |
| --- | --- | --- |
| C-C | [CH3] + O=C(O)C1C[CH]CO1 | 89.3 |
| C-C | CC1C[CH]OC1 + O=[C]O | 87.3 |
| C-O | CC1COC([C]=O)C1 + [OH] | 109.9 |
| C-H | [CH2]C1COC(C(=O)O)C1 + [H] | 101.7 |
| C-H | C[C]1COC(C(=O)O)C1 + [H] | 97.3 |
| C-H | CC1[CH]OC(C(=O)O)C1 + [H] | 95.8 |
| C-H | CC1CO[C](C(=O)O)C1 + [H] | 84.8 |
| C-H | CC1[CH]C(C(=O)O)OC1 + [H] | 99.6 |

CC1COC(C(C)(C)C)C1

| bond | radicals formed | bond dissociation enthalpy (kcal/mol) |
| --- | --- | --- |
| C-C | [CH3] + CC(C)(C)C1C[CH]CO1 | 88.0 |
| C-C | CC1C[CH]OC1 + C[C](C)C | 82.9 |
| C-C | C[C](C)C1CC(C)CO1 + [CH3] | 87.7 |
| C-H | [CH2]C1COC(C(C)(C)C)C1 + [H] | 101.3 |
| C-H | C[C]1COC(C(C)(C)C)C1 + [H] | 96.4 |
| C-H | CC1[CH]OC(C(C)(C)C)C1 + [H] | 93.4 |
| C-H | CC1CO[C](C(C)(C)C)C1 + [H] | 92.9 |
| C-H | [CH2]C(C)(C)C1CC(C)CO1 + [H] | 102.0 |
| C-H | CC1[CH]C(C(C)(C)C)OC1 + [H] | 97.9 |

CC1COC(C(F)(F)F)C1

| bond | radicals formed | bond dissociation enthalpy (kcal/mol) |
| --- | --- | --- |
| C-C | [CH3] + FC(F)(F)C1C[CH]CO1 | 88.8 |
| C-C | CC1C[CH]OC1 + F[C](F)F | 94.9 |
| C-F | CC1COC([C](F)F)C1 + [F] | 127.5 |
| C-H | [CH2]C1COC(C(F)(F)F)C1 + [H] | 101.6 |
| C-H | C[C]1COC(C(F)(F)F)C1 + [H] | 97.0 |
| C-H | CC1[CH]OC(C(F)(F)F)C1 + [H] | 95.2 |
| C-H | CC1CO[C](C(F)(F)F)C1 + [H] | 94.6 |
| C-H | CC1[CH]C(C(F)(F)F)OC1 + [H] | 100.0 |

CC1COC(C2CC2)C1

| bond | radicals formed | bond dissociation enthalpy (kcal/mol) |
| --- | --- | --- |
| C-C | [CH3] + [CH]1COC(C2CC2)C1 | 87.9 |
| C-C | CC1C[CH]OC1 + [CH]1CC1 | 94.7 |
| C-H | [CH2]C1COC(C2CC2)C1 + [H] | 101.3 |
| C-H | C[C]1COC(C2CC2)C1 + [H] | 96.4 |
| C-H | CC1[CH]OC(C2CC2)C1 + [H] | 93.5 |
| C-H | CC1CO[C](C2CC2)C1 + [H] | 91.7 |
| C-H | CC1COC([C]2CC2)C1 + [H] | 107.0 |
| C-H | CC1COC(C2[CH]C2)C1 + [H] | 109.1 |
| C-H | CC1[CH]C(C2CC2)OC1 + [H] | 99.2 |

CC1COC(C=O)C1

| bond | radicals formed | bond dissociation enthalpy (kcal/mol) |
| --- | --- | --- |
| C-C | [CH3] + O=CC1C[CH]CO1 | 88.6 |
| C-C | CC1C[CH]OC1 + [CH]=O | 77.9 |
| C-H | [CH2]C1COC(C=O)C1 + [H] | 101.5 |
| C-H | C[C]1COC(C=O)C1 + [H] | 96.9 |
| C-H | CC1[CH]OC(C=O)C1 + [H] | 94.6 |
| C-H | CC1CO[C](C=O)C1 + [H] | 78.5 |
| C-H | CC1COC([C]=O)C1 + [H] | 89.7 |
| C-H | CC1[CH]C(C=O)OC1 + [H] | 98.6 |

CC1COC(CO)C1

| bond | radicals formed | bond dissociation enthalpy (kcal/mol) |
| --- | --- | --- |
| C-C | [CH3] + OCC1C[CH]CO1 | 88.0 |
| C-C | CC1C[CH]OC1 + [CH2]O | 84.4 |
| C-O | [CH2]C1CC(C)CO1 + [OH] | 96.8 |
| C-H | [CH2]C1COC(CO)C1 + [H] | 101.3 |
| C-H | C[C]1COC(CO)C1 + [H] | 96.4 |
| C-H | CC1[CH]OC(CO)C1 + [H] | 94.7 |
| C-H | CC1CO[C](CO)C1 + [H] | 93.7 |
| C-H | CC1COC([CH]O)C1 + [H] | 94.9 |
| O-H | CC1COC(C[O])C1 + [H] | 106.9 |
| C-H | CC1[CH]C(CO)OC1 + [H] | 99.2 |

CC1COC(Cc2ccccc2)C1

| bond | radicals formed | bond dissociation enthalpy (kcal/mol) |
| --- | --- | --- |
| C-C | [CH3] + [CH]1COC(Cc2ccccc2)C1 | 88.4 |
| C-C | CC1C[CH]OC1 + [CH2]c1ccccc1 | 74.7 |
| C-C | [CH2]C1CC(C)CO1 + [c]1ccccc1 | 104.8 |
| C-H | [CH2]C1COC(Cc2ccccc2)C1 + [H] | 101.2 |
| C-H | C[C]1COC(Cc2ccccc2)C1 + [H] | 97.2 |
| C-H | CC1[CH]OC(Cc2ccccc2)C1 + [H] | 94.1 |
| C-H | CC1CO[C](Cc2ccccc2)C1 + [H] | 92.6 |
| C-H | CC1COC([CH]c2ccccc2)C1 + [H] | 91.4 |
| C-H | CC1COC(Cc2[c]cccc2)C1 + [H] | 112.1 |
| C-H | CC1COC(Cc2c[c]ccc2)C1 + [H] | 112.4 |
| C-H | CC1COC(Cc2cc[c]cc2)C1 + [H] | 112.8 |
| C-H | CC1[CH]C(Cc2ccccc2)OC1 + [H] | 98.4 |